Reaction thermochemistry (computed, gas phase, 298.15 K, from a machine-learned potential, ±3 kJ/mol)

{"reaction": "CCc1ccnc(C(=O)OC)c1 + chlorine (ClCl) -> CCc1ccnc(C(=O)OC)c1Cl + hydrogen chloride (Cl)", "type": "chlorination of the aromatic ring", "delta_h_kj_per_mol": -102, "gibbs_energy_of_reaction_kj_per_mol": -100}
{"reaction": "CCc1ccnc(C(=O)OC)c1 + methane (C) -> ethane (CC) + COC(=O)c1cc(C)ccn1", "type": "exchange of groups with methane", "delta_h_kj_per_mol": 11, "gibbs_energy_of_reaction_kj_per_mol": 5}
{"reaction": "CCc1ccnc(C(=O)OC)c1 + chlorine (ClCl) -> CCc1ccnc(C(=O)OCCl)c1 + hydrogen chloride (Cl)", "type": "chlorination of a saturated carbon", "delta_h_kj_per_mol": -118, "gibbs_energy_of_reaction_kj_per_mol": -114}
{"reaction": "CCc1ccnc(C(=O)OC)c1 + water (O) -> CCc1ccnc(C(=O)O)c1 + methanol (CO)", "type": "hydrolysis of the C(=O)-O bond", "delta_h_kj_per_mol": 5, "gibbs_energy_of_reaction_kj_per_mol": 1}